Proton affinities, computed (gas phase, 298.15 K, ±1.9 kJ/mol):

C1CC2CSSC2C1:

ion formed,atom,proton affinity (kJ/mol)
C1CC2CS[SH+]C2C1,S,842.6
C1CC2C[SH+]SC2C1,S,840.5

C1CC2Cc3nnoc3CCC2NCN1:

ion formed,atom,proton affinity (kJ/mol)
C1CC2Cc3nnoc3CCC2NC[NH2+]1,N,945.7
C1CC2Cc3nnoc3CCC2[NH2+]CN1,N,937.5
C1CC2Cc3[nH+]noc3CCC2NCN1,N,865.0
C1CC2Cc3n[nH+]oc3CCC2NCN1,N,836.9

C1CC2NC2CS1:

ion formed,atom,proton affinity (kJ/mol)
C1CC2[NH2+]C2CS1,N,943.5
C1CC2NC2C[SH+]1,S,873.5

C1CC2NCC2CN1:

ion formed,atom,proton affinity (kJ/mol)
C1CC2NCC2C[NH2+]1,N,985.8
C1CC2[NH2+]CC2CN1,N,972.0

C1CC2NCCC3NCNCC23C1:

ion formed,atom,proton affinity (kJ/mol)
C1CC2NCCC3[NH2+]CNCC23C1,N,990.4
C1CC2NCCC3NC[NH2+]CC23C1,N,963.3
C1CC2[NH2+]CCC3NCNCC32C1,N,958.5

C1CC2NCCC3NCOCCC23C1:

ion formed,atom,proton affinity (kJ/mol)
C1CC2[NH2+]CCC3NCOCCC32C1,N,966.6
C1CC2NCCC3[NH2+]COCCC23C1,N,951.8

C1CC2NCNC2N1:

ion formed,atom,proton affinity (kJ/mol)
C1NC2CC[NH2+]C2N1,N,969.4
C1CC2NC[NH2+]C2N1,N,962.6
C1CC2[NH2+]CNC2N1,N,949.6

C1CC2NCOC2C1:

ion formed,atom,proton affinity (kJ/mol)
C1CC2[NH2+]COC2C1,N,925.7
C1CC2NC[OH+]C2C1,O,812.7

C1CC2NCOC2CO1:

ion formed,atom,proton affinity (kJ/mol)
C1CC2[NH2+]COC2CO1,N,919.4
C1NC2CC[OH+]CC2O1,O,813.0

C1CC2NCOC2N1:

ion formed,atom,proton affinity (kJ/mol)
C1CC2NCOC2[NH2+]1,N,936.6
C1CC2[NH2+]COC2N1,N,924.0